# Computed proton affinities (isolated molecules, 298.15 K, from a machine-learned potential, ±0.6 kcal/mol)

## O=C(O)COC(=O)c1cccc([N+](=O)[O-])c1

ion formed,atom,proton affinity (kcal/mol)
O=C(O)COC(=[OH+])c1cccc([N+](=O)[O-])c1,O,197.6
O=C(O)C[OH+]C(=O)c1cccc([N+](=O)[O-])c1,O,178.9

## O=C(O)COC(=O)c1ccccc1

ion formed,atom,proton affinity (kcal/mol)
O=C(O)COC(=[OH+])c1ccccc1,O,205.2

## O=C(O)c1cccc(C(=O)OCBr)c1

ion formed,atom,proton affinity (kcal/mol)
O=C(O)c1cccc(C(=[OH+])OCBr)c1,O,195.1
O=C(OCBr)c1cccc(C(O)=[OH+])c1,O,194.3

## O=C(O)c1cccc(C(=O)OCC(F)(F)F)c1

ion formed,atom,proton affinity (kcal/mol)
O=C(OCC(F)(F)F)c1cccc(C(O)=[OH+])c1,O,193.6
O=C(O)c1cccc(C(=[OH+])OCC(F)(F)F)c1,O,192.9

## O=C(O)c1cccc(C(=O)OCC2CC2)c1

ion formed,atom,proton affinity (kcal/mol)
O=C(O)c1cccc(C(=[OH+])OCC2CC2)c1,O,204.2
O=C(OCC1CC1)c1cccc(C(O)=[OH+])c1,O,198.0
O=C(O)c1cccc(C(=O)[OH+]CC2CC2)c1,O,185.7

## O=C(O)c1cccc(C(=O)OCCO)c1

ion formed,atom,proton affinity (kcal/mol)
O=C(O)c1cccc(C(=[OH+])OCCO)c1,O,203.6
O=C(OCCO)c1cccc(C(O)=[OH+])c1,O,196.8
O=C(O)c1cccc(C(=O)[OH+]CCO)c1,O,186.7

## O=C(O)c1cccc(C(=O)OCCl)c1

ion formed,atom,proton affinity (kcal/mol)
O=C(O)c1cccc(C(=[OH+])OCCl)c1,O,196.3
O=C(OCCl)c1cccc(C(O)=[OH+])c1,O,195.7

## O=C(O)c1cccc(C(=O)OCF)c1

ion formed,atom,proton affinity (kcal/mol)
O=C(OCF)c1cccc(C(O)=[OH+])c1,O,194.2
O=C(O)c1cccc(C(=[OH+])OCF)c1,O,194.2

## O=C(OCBr)c1cccc(Br)c1

ion formed,atom,proton affinity (kcal/mol)
[OH+]=C(OCBr)c1cccc(Br)c1,O,193.8

## O=C(OCBr)c1cccc(F)c1

ion formed,atom,proton affinity (kcal/mol)
[OH+]=C(OCBr)c1cccc(F)c1,O,193.2

## O=C(OCBr)c1cccc(O)c1

ion formed,atom,proton affinity (kcal/mol)
Oc1cccc(C(=[OH+])OCBr)c1,O,199.1
O=C(OCBr)c1cccc([OH2+])c1,O,175.5

## O=C(OCBr)c1cccc(S)c1

ion formed,atom,proton affinity (kcal/mol)
[OH+]=C(OCBr)c1cccc(S)c1,O,196.3
O=C(OCBr)c1cccc([SH2+])c1,S,183.5